Electron affinities of radicals (calculated, isolated molecules, 298.15 K, machine-learned potential, ±2 kJ/mol)

radical              anion                 electron affinity (kJ/mol)
O=C(O)[N]c1ccco1     O=C(O)[N-]c1ccco1     241.5
O=C(O)[N]c1cccs1     O=C(O)[N-]c1cccs1     250.6
[O]C(=O)N(C=O)C1CC1  O=CN(C(=O)[O-])C1CC1  397.3
[C]#CCC(O)C(=O)CO    [C-]#CCC(O)C(=O)CO    368.8
C#CC[C](O)C(=O)CO    C#CC[C-](O)C(=O)CO    183.1
C#CCC([O])C(=O)CO    C#CCC([O-])C(=O)CO    298.3
C#CCC(O)C(=O)[CH]O   C#CCC(O)C(=O)[CH-]O   189.6
C#CCC(O)C(=O)C[O]    C#CCC(O)C(=O)C[O-]    299.5
C=C[C](O)C(=O)CO     C=C[C-](O)C(=O)CO     187.5
C=CC([O])C(=O)CO     C=CC([O-])C(=O)CO     278.4
C=CC(O)C(=O)[CH]O    C=CC(O)C(=O)[CH-]O    185.0
C=CC(O)C(=O)C[O]     C=CC(O)C(=O)C[O-]     262.2
C=CC[C](O)C(=O)CO    C=CC[C-](O)C(=O)CO    169.5
C=CCC([O])C(=O)CO    C=CCC([O-])C(=O)CO    274.0
C=CCC(O)C(=O)[CH]O   C=CCC(O)C(=O)[CH-]O   183.2
C=CCC(O)C(=O)C[O]    C=CCC(O)C(=O)C[O-]    258.2